## Conformers of O=C(N[C@H]1C[C@@H]2CCCC[C@@H]2C1)c1cccc2ccccc12 (computed, gas phase, atoms numbered as in the SMILES, hydrogens last, from a machine-learned potential, ±0.004 eV)

conformer: shape | energy above the lowest (eV)
1: O1-C2-N3-C4 0°; C2-N3-C4-C5 -65°; O1-C2-C13-C14 -133°; C5 on C6 equatorial; C12 on C11 axial | 0.000
2: O1-C2-N3-C4 2°; C2-N3-C4-C5 -65°; O1-C2-C13-C14 133°; C5 on C6 equatorial; C12 on C11 axial | 0.000
3: O1-C2-N3-C4 -1°; C2-N3-C4-C5 70°; O1-C2-C13-C14 -135°; C5 on C6 equatorial; C12 on C11 axial | 0.013
4: O1-C2-N3-C4 1°; C2-N3-C4-C5 -65°; O1-C2-C13-C14 -44°; C5 on C6 equatorial; C12 on C11 axial | 0.036
5: O1-C2-N3-C4 -1°; C2-N3-C4-C5 73°; O1-C2-C13-C14 47°; C5 on C6 equatorial; C12 on C11 axial | 0.050